## Conformers of C=C[C@H](CC#N)N/C=C\CC(=O)O, computed (gas phase, atoms numbered as in the SMILES, hydrogens last, ±0.1 kcal/mol)

conformer: shape | relative energy (kcal/mol)
1: C1-C2-C3-C4 -114°; C2-C3-C4-C5 64°; C2-C3-N7-C8 -63°; C3-N7-C8-C9 -163°; C8-C9-C10-C11 71°; hydrogen bond N7-H···O12 2.05 Å | 0.00
2: C1-C2-C3-C4 -111°; C2-C3-C4-C5 -65°; C2-C3-N7-C8 178°; C3-N7-C8-C9 -149°; C8-C9-C10-C11 49°; hydrogen bond N7-H···O12 2.05 Å; hydrogen bond O13-H···N6 2.29 Å | 0.03
3: C1-C2-C3-C4 -116°; C2-C3-C4-C5 62°; C2-C3-N7-C8 -67°; C3-N7-C8-C9 160°; C8-C9-C10-C11 -71°; hydrogen bond N7-H···O12 2.07 Å | 0.14
4: C1-C2-C3-C4 -1°; C2-C3-C4-C5 180°; C2-C3-N7-C8 -146°; C3-N7-C8-C9 -149°; C8-C9-C10-C11 64°; hydrogen bond N7-H···O12 2.16 Å | 0.32